Calculated forces (hartree/bohr, ±0.00018) and positions (bohr), a distorted molecule. Atoms in the order of the SMILES, hydrogens last

COCO/C=C\[Si](C)(C)C:

Energy above the relaxed shape: 0.0054 hartree

{"atoms": ["C", "O", "C", "O", "C", "C", "Si", "C", "C", "C", "H", "H", "H", "H", "H", "H", "H", "H", "H", "H", "H", "H", "H", "H", "H", "H"],
 "forces": [[-0.0435, -0.04, 0.0361], [-0.0011, -0.0008, 0.0003], [-0.0005, -0.0001, -0.0004], [0.0, 0.0001, -0.0003], [-0.0001, 0.0003, -0.0001], [0.0002, -0.0004, 0.0003], [0.0, -0.0004, -0.0002], [-0.0002, 0.0001, 0.0001], [0.0002, 0.0001, 0.0], [0.0002, -0.0001, 0.0002], [-0.0011, -0.0005, 0.0008], [-0.0005, -0.0008, 0.0007], [0.0464, 0.0423, -0.0375], [0.0002, 0.0, 0.0004], [0.0001, -0.0001, -0.0001], [-0.0001, 0.0001, 0.0], [0.0, 0.0001, 0.0], [-0.0001, -0.0001, 0.0001], [0.0002, 0.0002, 0.0], [-0.0001, 0.0, -0.0003], [-0.0002, 0.0002, -0.0001], [0.0001, -0.0001, 0.0002], [-0.0001, -0.0002, -0.0001], [0.0, 0.0, -0.0001], [-0.0001, 0.0001, 0.0], [-0.0001, 0.0, -0.0001]],
 "positions": [[0.9, 6.144, -1.967], [-0.912, 5.249, -3.73], [-2.874, 3.947, -2.587], [-2.072, 1.718, -1.361], [-1.211, -0.124, -2.959], [-0.056, -2.182, -2.073], [0.607, -2.778, 1.334], [2.364, -5.834, 1.558], [-2.414, -2.996, 3.146], [2.58, -0.169, 2.664], [1.928, 4.585, -1.098], [-0.017, 7.259, -0.489], [2.1, 7.239, -2.929], [-4.217, 3.5, -4.085], [-3.765, 5.068, -1.101], [-1.562, 0.24, -4.946], [0.492, -3.544, -3.502], [4.122, -5.762, 0.483], [1.235, -7.395, 0.821], [2.84, -6.272, 3.516], [-3.482, -1.245, 2.964], [-2.057, -3.327, 5.15], [-3.592, -4.534, 2.445], [4.346, 0.036, 1.622], [1.564, 1.621, 2.566], [3.046, -0.533, 4.64]]}